Computed bonds broken and formed (gas phase, 298.15 K, bond dissociation enthalpies in kcal/mol, ±0.5 kcal/mol):

C=CCC(=O)CCC(=O)OC(C)=O + ClCl (chlorine) -> C=CCC(=O)Cl + CC(=O)OC(=O)CCCl; broken C-C in C=CCC(=O)CCC(=O)OC(C)=O 86.3, Cl-Cl in ClCl (chlorine) 57.8; formed C-Cl in C=CCC(=O)Cl 84.2, C-Cl in CC(=O)OC(=O)CCCl 84.2; ΔH 144.1 - 168.4 = -24.3 kcal/mol

CCc1ncc(F)cn1 + C (methane) -> Cc1ncc(F)cn1 + CC (ethane); broken C-C in CCc1ncc(F)cn1 102.7, C-H in C (methane) 104.7; formed C-C in Cc1ncc(F)cn1 103.8, C-H in CC (ethane) 101.0; ΔH 207.4 - 204.8 = 2.6 kcal/mol

CNC(=O)CCC#N + OO (hydrogen peroxide) -> N#CO + CNC(=O)CCO; broken C-C in CNC(=O)CCC#N 121.0, O-O in OO (hydrogen peroxide) 50.1; formed C-O in N#CO 117.6, C-O in CNC(=O)CCO 97.1; ΔH 171.1 - 214.7 = -43.6 kcal/mol

C=Cc1ccc2c(CN)c[nH]c2c1 + Br (hydrogen bromide) -> C=CBr + NCc1c[nH]c2ccccc12; broken C-C in C=Cc1ccc2c(CN)c[nH]c2c1 116.3, Br-H in Br (hydrogen bromide) 87.2; formed C-Br in C=CBr 79.8, C-H in NCc1c[nH]c2ccccc12 112.9; ΔH 203.5 - 192.7 = 10.8 kcal/mol